Geometry (computed, gas phase, Å, at the energy minimum):

21
C6H11NO3
C 1.286 0.113 2.223
N 0.767 1.215 1.428
H -0.342 1.693 -0.270
O -1.144 -0.111 0.524
H -1.907 -1.176 -3.721
H -0.746 1.813 2.803
O -0.499 -2.719 -1.542
O -0.314 -0.473 -1.662
H 0.832 2.608 2.977
C -0.053 -0.452 -0.285
H -0.896 -2.591 -4.081
H 1.914 -0.528 1.609
C 0.114 2.219 2.259
H 0.538 -1.295 0.042
C -0.557 -1.707 -2.184
C -0.035 0.852 0.339
H -0.217 -0.939 -4.146
H 0.491 -0.488 2.675
H -0.227 3.041 1.632
C -0.909 -1.603 -3.635
H 1.905 0.526 3.016

Structure: CC(=O)O[C@@H]1O[C@H]1N(C)C

17
C5H5F3O4
H -2.825 -0.534 1.796
C 1.297 -1.072 -2.576
H 1.315 0.401 1.695
C 1.518 -0.245 -0.431
H -3.150 1.087 2.472
F 1.642 0.090 -3.121
O 0.729 -0.920 -1.359
O -0.623 1.586 2.456
O 1.285 1.140 -0.295
C -2.652 0.534 1.685
H 2.553 -0.558 -0.422
C 0.837 0.274 0.736
H -3.042 0.832 0.713
C -1.186 0.818 1.730
O -0.529 0.060 0.796
F 2.404 -1.819 -2.518
F 0.426 -1.674 -3.357

Structure: CC(=O)O[C@@H]1O[C@@H]1OC(F)(F)F

17
C5H5F3O4
F 1.960 2.903 1.610
H 1.222 0.059 1.308
O 0.058 1.749 1.709
H -1.352 0.790 -0.346
F 0.476 3.332 3.114
C 0.503 0.734 0.863
O -1.531 -0.480 -2.397
C -0.807 -2.758 -2.078
O 0.741 1.099 -0.478
C -0.956 -1.307 -1.750
H -1.162 -3.362 -1.246
H -1.368 -2.981 -2.977
O -0.330 -1.019 -0.565
C -0.398 0.312 -0.180
C 1.035 2.375 2.405
H 0.246 -2.985 -2.227
F 1.663 1.539 3.236

Structure: CC(=O)O[C@@H]1O[C@H]1OC(F)(F)F

24
C10H10O4
H -3.748 0.235 -2.334
H 1.900 -0.812 3.714
H -1.912 1.150 -0.967
C -2.719 -1.587 -2.807
C -2.838 -0.337 -2.216
C -1.798 0.193 -1.455
C 1.191 1.710 0.839
C 0.498 1.243 -0.345
H 0.420 1.848 -1.241
H -1.446 -3.294 -3.088
O 0.445 -0.107 -0.565
C -1.547 -2.319 -2.635
O -0.221 1.760 0.778
C -0.631 -0.546 -1.306
C 2.570 0.044 3.750
H -3.533 -1.991 -3.391
H 1.691 2.666 0.898
H 3.523 -0.263 3.324
C 1.999 1.161 2.937
O 1.796 2.284 3.305
C -0.499 -1.802 -1.887
O 1.732 0.736 1.667
H 2.707 0.378 4.772
H 0.421 -2.350 -1.746

Structure: CC(=O)O[C@@H]1O[C@@H]1Oc1ccccc1

23
C10H9ClO3
H -1.318 1.781 -1.665
H 2.805 1.807 -0.216
C -0.604 1.065 0.229
C -0.848 0.200 1.293
O 2.084 -0.039 0.424
C -1.503 1.114 -0.834
O 1.422 1.975 1.379
C 0.607 1.920 0.186
C -2.632 0.306 -0.845
H 2.125 -2.746 -1.415
O 1.912 -0.213 -1.810
H -2.179 -1.276 2.121
C 2.019 -0.742 -0.737
C -1.978 -0.608 1.297
H -3.331 0.337 -1.668
C 1.949 1.345 0.258
H -0.153 0.170 2.119
C 2.087 -2.212 -0.472
Cl -4.267 -1.557 0.225
H 0.498 2.874 -0.317
H 1.203 -2.510 0.090
C -2.859 -0.549 0.225
H 2.960 -2.442 0.133

Structure: CC(=O)O[C@@H]1O[C@@H]1c1ccc(Cl)cc1

23
C10H9ClO3
C -1.795 -1.519 0.948
C 2.796 0.831 -3.753
H 1.982 0.582 -4.429
H -3.692 -2.090 1.796
C -1.729 0.436 2.925
C -2.850 -1.417 1.847
C -0.684 0.327 2.018
H 0.535 1.402 -0.517
C -0.712 -0.647 1.022
O 1.450 0.179 -1.937
H -1.711 1.183 3.705
H 3.431 -0.048 -3.662
O 1.649 -0.143 0.396
H 0.500 -1.713 -0.463
C 2.250 1.183 -2.406
C 0.389 -0.757 0.036
O 2.460 2.190 -1.792
H 0.171 0.985 2.093
Cl -4.106 -0.310 3.963
C 0.921 0.403 -0.667
H 3.369 1.666 -4.137
C -2.805 -0.437 2.829
H -1.818 -2.287 0.186

Structure: CC(=O)O[C@@H]1O[C@H]1c1ccc(Cl)cc1